# Deprotonation enthalpies, calculated (gas phase, 298.15 K, ±0.5 kcal/mol)

## CSC(O)C(=O)OCCN

ion formed: atom | deprotonation enthalpy (kcal/mol)
- CS[C-](O)C(=O)OCCN: C | 358.8
- CSC(O)C(=O)OCC[NH-]: N | 382.1

## CC(C)(C)C1CC(C#N)CCC1S(C)(=O)=O

- [CH2-]S(=O)(=O)C1CCC(C#N)CC1C(C)(C)C: C | 358.1
- CC(C)(C)C1C[C-](C#N)CCC1S(C)(=O)=O: C | 362.5

## NCC1CCC(=O)C(Cc2ccccc2)C1

- NCC1CCC(=O)[C-](Cc2ccccc2)C1: C | 358.5
- NCC1C[CH-]C(=O)C(Cc2ccccc2)C1: C | 363.0
- [NH-]CC1CCC(=O)C(Cc2ccccc2)C1: N | 383.0

## CCC(C)CCC(N)=O

- CCC(C)CCC([NH-])=O: N | 358.9
- CCC(C)C[CH-]C(N)=O: C | 372.3

## C#Cc1csc(C2CC2)n1

- [C-]#Cc1csc(C2CC2)n1: C | 370.3

## COCNCCN

- COC[N-]CCN: N | 379.4
- COCNCC[NH-]: N | 387.3